## Computed geometry and vibrations (isolated molecules, Å, at the energy minimum)

### O=C(O)CO/C=C\[C@H]1CO1, C6H8O4

18
O=C(O)CO/C=C\[C@H]1CO1
O 0.145 3.561 0.840
C 0.475 -0.573 1.129
H 0.878 -0.397 2.120
H -1.546 -1.383 -0.850
H -0.286 1.489 2.331
H -1.779 1.694 1.403
H 1.306 -2.232 -1.722
O 0.104 -0.506 -1.857
O 0.310 2.049 -0.777
C 0.619 -1.642 -1.129
C -0.038 2.444 0.442
H -1.068 -2.170 -2.448
O -0.673 0.099 0.832
C -0.729 1.421 1.336
H 0.093 1.112 -0.953
C -0.777 -1.600 -1.576
H 1.919 -1.950 0.610
C 1.046 -1.416 0.268

Vibrational wavenumbers, cm⁻¹: 58, 91, 125, 132, 184, 278, 294, 353, 396, 497, 556, 586, 655, 745, 781, 793, 843, 857, 882, 939, 949, 1005, 1050, 1071, 1114, 1147, 1177, 1188, 1245, 1250, 1296, 1318, 1361, 1384, 1417, 1458, 1484, 1524, 1716, 1831, 3067, 3130, 3136, 3158, 3162, 3214, 3234, 3524
Zero-point energy: 368.8 kJ/mol
Entropy at 298.15 K (vibrations below 60 cm^-1 counted as 60): 401.5 J/(mol K)
Rotational constants (GHz): 2.598, 0.891, 0.775

### O=C(O)CO/C=C/CF, C5H7FO3

16
O=C(O)CO/C=C/CF
H 0.739 2.987 0.273
H -2.852 -0.954 -2.047
O 0.135 -1.358 0.995
F 2.581 2.313 -0.114
C 0.654 -0.115 1.133
O -2.356 -0.466 0.143
H 1.005 0.032 2.145
O -1.978 -1.337 -1.896
C 1.370 2.148 0.563
H 1.581 2.209 1.630
H -0.450 -2.788 -0.285
C -1.659 -1.080 -0.611
H 0.403 -1.449 -1.058
C 0.754 0.845 0.212
C -0.320 -1.707 -0.282
H 0.395 0.721 -0.800

Vibrational wavenumbers, cm⁻¹: 43, 62, 81, 122, 207, 258, 337, 348, 441, 498, 517, 624, 655, 677, 822, 875, 958, 970, 1017, 1046, 1057, 1157, 1166, 1240, 1276, 1299, 1320, 1337, 1377, 1416, 1434, 1485, 1519, 1712, 1847, 3058, 3062, 3115, 3125, 3197, 3206, 3773
Zero-point energy: 321.4 kJ/mol
Entropy at 298.15 K (vibrations below 60 cm^-1 counted as 60): 404.0 J/(mol K)
Rotational constants (GHz): 2.980, 0.763, 0.708

### O=C(O)CO/C=C\c1ccc(Cl)cc1, C10H9ClO3

23
O=C(O)CO/C=C\c1ccc(Cl)cc1
H -0.492 4.377 -1.979
H 0.687 -0.489 2.481
H 2.286 -4.608 2.224
H -0.486 -2.512 2.528
C -0.133 2.787 -0.574
H -0.664 -3.334 0.979
C 0.292 -0.297 1.492
C -0.200 1.413 -0.309
C 0.265 0.944 0.994
H -0.764 -0.488 -1.142
O 1.361 -4.338 2.165
H -1.513 0.442 -3.300
Cl -1.571 3.104 -4.279
C -1.126 1.093 -2.529
O -0.162 -1.391 0.815
C -0.704 0.574 -1.312
C -0.550 3.316 -1.786
C -0.073 -2.598 1.519
H 0.653 1.702 1.661
H 0.255 3.452 0.186
O 2.334 -2.504 1.300
C 1.350 -3.103 1.626
C -1.047 2.459 -2.758

Vibrational wavenumbers, cm⁻¹: 16, 30, 44, 72, 104, 125, 215, 254, 275, 299, 338, 391, 416, 445, 485, 508, 561, 619, 641, 641, 667, 718, 753, 781, 824, 838, 852, 873, 925, 965, 986, 998, 1034, 1072, 1121, 1128, 1150, 1195, 1204, 1228, 1267, 1309, 1320, 1335, 1346, 1428, 1435, 1454, 1486, 1532, 1609, 1643, 1712, 1844, 3038, 3131, 3171, 3180, 3193, 3206, 3212, 3242, 3772
Zero-point energy: 452.5 kJ/mol
Entropy at 298.15 K (vibrations below 60 cm^-1 counted as 60): 481.9 J/(mol K)
Rotational constants (GHz): 1.881, 0.203, 0.191

### O=C(O)CO/C=C/c1ccco1, C8H8O4

20
O=C(O)CO/C=C/c1ccco1
H -0.605 -0.083 3.858
O -0.569 -1.113 2.141
H -0.205 1.011 0.449
C -0.538 -1.060 0.786
C -0.343 -0.027 -1.418
O 1.943 -0.260 2.605
C -0.477 -1.017 -3.367
C -0.399 0.111 2.807
C -0.357 0.028 0.025
H -0.155 0.737 -4.604
C -0.161 0.941 -2.359
H -0.614 -1.884 -3.986
O 1.236 1.862 2.789
H -1.094 0.870 2.446
O -0.538 -1.233 -2.023
C 1.002 0.685 2.717
H 2.790 0.202 2.570
H 0.015 1.984 -2.163
C -0.249 0.290 -3.631
H -0.681 -2.040 0.358

Vibrational wavenumbers, cm⁻¹: 43, 48, 56, 113, 131, 199, 265, 305, 370, 427, 452, 529, 559, 604, 628, 681, 695, 740, 799, 812, 836, 873, 875, 899, 951, 961, 1016, 1031, 1054, 1102, 1184, 1190, 1210, 1256, 1292, 1302, 1328, 1356, 1378, 1412, 1427, 1488, 1540, 1612, 1712, 1817, 3067, 3127, 3203, 3231, 3258, 3269, 3294, 3768
Zero-point energy: 399.4 kJ/mol
Entropy at 298.15 K (vibrations below 60 cm^-1 counted as 60): 437.4 J/(mol K)
Rotational constants (GHz): 2.172, 0.450, 0.409

### O=C/C=C\OC[C@H]1CO1, C6H8O3

17
O=C/C=C\OC[C@H]1CO1
C -0.367 1.181 -1.643
H -2.166 0.099 -1.269
C -1.092 -0.078 -1.257
O 1.042 1.169 -1.441
H 0.371 3.106 -0.876
C 0.229 -1.181 2.651
C 0.380 -1.188 0.191
C 0.869 -1.538 1.390
H 0.884 -1.446 -0.732
H -0.862 -0.872 -1.972
C 0.240 2.057 -0.648
O 0.669 -1.500 3.738
H 1.784 -2.109 1.431
H 0.173 1.789 0.398
H -0.683 1.605 -2.591
H -0.698 -0.591 2.574
O -0.776 -0.502 0.058

Vibrational wavenumbers, cm⁻¹: 33, 81, 111, 144, 162, 255, 339, 385, 400, 446, 611, 740, 778, 792, 869, 934, 956, 966, 1006, 1022, 1065, 1127, 1150, 1170, 1175, 1187, 1252, 1286, 1337, 1390, 1411, 1444, 1459, 1503, 1535, 1680, 1734, 2966, 3037, 3117, 3125, 3132, 3178, 3222, 3225
Zero-point energy: 352.5 kJ/mol
Entropy at 298.15 K (vibrations below 60 cm^-1 counted as 60): 396.1 J/(mol K)
Rotational constants (GHz): 3.702, 0.811, 0.762